**Computed bonds broken and formed (isolated molecules, 298.15 K, bond dissociation enthalpies in kJ/mol, ±2 kJ/mol)**

C=CCNS(=O)(=O)CCN + OO → C=CO + NCCS(=O)(=O)NCO: ΔH -247.0 kJ/mol
  broken: C-C in C=CCNS(=O)(=O)CCN 392.7, O-O in OO 209.5
  formed: C-O in C=CO 458.8, C-O in NCCS(=O)(=O)NCO 390.4

C=CCNS(=O)(=O)CCc1ccccc1 + ClCl → ClCc1ccccc1 + C=CCNS(=O)(=O)CCl: ΔH -56.8 kJ/mol
  broken: C-C in C=CCNS(=O)(=O)CCc1ccccc1 346.3, Cl-Cl in ClCl 242.0
  formed: C-Cl in ClCc1ccccc1 299.6, C-Cl in C=CCNS(=O)(=O)CCl 345.5

C=CCNS(=O)(=O)CNC(C)=O + O → C=CO + CNS(=O)(=O)CNC(C)=O: ΔH 39.1 kJ/mol
  broken: C-C in C=CCNS(=O)(=O)CNC(C)=O 404.7, O-H in O 496.4
  formed: C-O in C=CO 458.8, C-H in CNS(=O)(=O)CNC(C)=O 403.2